Isomers of C18H20, computed (isolated molecules, 298.15 K, from a machine-learned potential, ±0.012 eV):

isomer	ΔH relative to the lowest isomer listed (eV)
CCc1cccc(/C=C/CCc2ccccc2)c1	0.000
CCc1cccc(/C=C\CCc2ccccc2)c1	0.018